# Calculated reaction thermochemistry (isolated molecules, 298.15 K, machine-learned potential, ±0.7 kcal/mol)

{"reaction": "OCc1ccnc(Cl)n1 + chlorine, ClCl ⇌ OC(Cl)c1ccnc(Cl)n1 + hydrogen chloride, Cl", "type": "chlorination of a saturated carbon", "reaction_enthalpy_kcal_per_mol": -32.1, "delta_g_kcal_per_mol": -31.1, "log10_k": 22.8}
{"reaction": "OCc1ccnc(Cl)n1 ⇌ O=Cc1ccnc(Cl)n1 + hydrogen, [H][H]", "type": "loss of hydrogen from the alcohol", "reaction_enthalpy_kcal_per_mol": 19.7, "delta_g_kcal_per_mol": 11.2, "log10_k": -8.2}
{"reaction": "OCc1ccnc(Cl)n1 + nitric acid, O[N+](=O)[O-] ⇌ O=[N+]([O-])c1cc(CO)nc(Cl)n1 + water, O", "type": "nitration of the aromatic ring with nitric acid", "reaction_enthalpy_kcal_per_mol": -24.6, "delta_g_kcal_per_mol": -23.3, "log10_k": 17.1}
{"reaction": "OCc1ccnc(Cl)n1 + chlorine, ClCl ⇌ OCc1cc(Cl)nc(Cl)n1 + hydrogen chloride, Cl", "type": "chlorination of the aromatic ring", "reaction_enthalpy_kcal_per_mol": -29.6, "delta_g_kcal_per_mol": -29.1, "log10_k": 21.4}
{"reaction": "OCc1ccnc(Cl)n1 + nitric acid, O[N+](=O)[O-] ⇌ O=[N+]([O-])c1cnc(Cl)nc1CO + water, O", "type": "nitration of the aromatic ring with nitric acid", "reaction_enthalpy_kcal_per_mol": -23.6, "delta_g_kcal_per_mol": -21.7, "log10_k": 15.9}
{"reaction": "OCc1ccnc(Cl)n1 + chlorine, ClCl ⇌ OCc1nc(Cl)ncc1Cl + hydrogen chloride, Cl", "type": "chlorination of the aromatic ring", "reaction_enthalpy_kcal_per_mol": -27.2, "delta_g_kcal_per_mol": -26.6, "log10_k": 19.5}
{"reaction": "O=C(O)c1cc(S)nc(C(=O)O)c1 + nitric acid, O[N+](=O)[O-] ⇌ O=C(O)c1cc(C(=O)O)c([N+](=O)[O-])c(S)n1 + water, O", "type": "nitration of the aromatic ring with nitric acid", "reaction_enthalpy_kcal_per_mol": -17.4, "delta_g_kcal_per_mol": -15.6, "log10_k": 11.5}
{"reaction": "O=C(O)c1cc(S)nc(C(=O)O)c1 + chlorine, ClCl ⇌ O=C(O)c1cc(C(=O)O)c(Cl)c(S)n1 + hydrogen chloride, Cl", "type": "chlorination of the aromatic ring", "reaction_enthalpy_kcal_per_mol": -22.5, "delta_g_kcal_per_mol": -21.8, "log10_k": 16.0}
{"reaction": "O=C(O)c1cc(S)nc(C(=O)O)c1 ⇌ O=C(O)c1cccc(S)n1 + carbon dioxide, O=C=O", "type": "loss of carbon dioxide", "reaction_enthalpy_kcal_per_mol": -6.9, "delta_g_kcal_per_mol": -17.5, "log10_k": 12.9}
{"reaction": "O=C(O)c1cc(S)nc(C(=O)O)c1 + methanol, CO ⇌ COC(=O)c1cc(C(=O)O)cc(S)n1 + water, O", "type": "esterification with methanol", "reaction_enthalpy_kcal_per_mol": -3.0, "delta_g_kcal_per_mol": -1.9, "log10_k": 1.4}
{"reaction": "O=C(O)c1cc(S)nc(C(=O)O)c1 + methylamine, CN ⇌ CNC(=O)c1cc(C(=O)O)cc(S)n1 + water, O", "type": "condensation of the acid with methylamine", "reaction_enthalpy_kcal_per_mol": -10.3, "delta_g_kcal_per_mol": -9.9, "log10_k": 7.3}
{"reaction": "O=C(O)c1cc(S)nc(C(=O)O)c1 + methanol, CO ⇌ COC(=O)c1cc(S)nc(C(=O)O)c1 + water, O", "type": "esterification with methanol", "reaction_enthalpy_kcal_per_mol": -5.2, "delta_g_kcal_per_mol": -4.0, "log10_k": 2.9}
{"reaction": "O=C(O)c1cc(S)nc(C(=O)O)c1 + chlorine, ClCl ⇌ O=C(O)c1cc(S)nc(C(=O)O)c1Cl + hydrogen chloride, Cl", "type": "chlorination of the aromatic ring", "reaction_enthalpy_kcal_per_mol": -17.1, "delta_g_kcal_per_mol": -16.7, "log10_k": 12.2}
{"reaction": "C=CC=C(CCO)C(=O)Cl + hydrogen bromide, Br ⇌ CC(Br)C=C(CCO)C(=O)Cl", "type": "addition of hydrogen bromide to the C=C bond", "reaction_enthalpy_kcal_per_mol": -13.6, "delta_g_kcal_per_mol": -2.7, "log10_k": 2.0}
{"reaction": "C=CC=C(CCO)C(=O)Cl + hydrogen, [H][H] ⇌ C=CCC(CCO)C(=O)Cl", "type": "hydrogenation of the C=C bond", "reaction_enthalpy_kcal_per_mol": -22.2, "delta_g_kcal_per_mol": -14.0, "log10_k": 10.2}
{"reaction": "C=CC=C(CCO)C(=O)Cl + methane, C ⇌ C=CC=C(C)CCO + O=CCl", "type": "exchange of groups with methane", "reaction_enthalpy_kcal_per_mol": 11.4, "delta_g_kcal_per_mol": 9.2, "log10_k": -6.7}
{"reaction": "C=CC=C(CCO)C(=O)Cl + bromine, BrBr ⇌ C=CC(Br)C(Br)(CCO)C(=O)Cl", "type": "addition of bromine to the C=C bond", "reaction_enthalpy_kcal_per_mol": -15.3, "delta_g_kcal_per_mol": -3.4, "log10_k": 2.5}
{"reaction": "C=CC=C(CCO)C(=O)Cl + 1,3-butadiene, C=CC=C ⇌ C=CC1CC=CCC1(CCO)C(=O)Cl", "type": "Diels-Alder reaction with 1,3-butadiene", "reaction_enthalpy_kcal_per_mol": -30.5, "delta_g_kcal_per_mol": -14.6, "log10_k": 10.7}
{"reaction": "C=CC=C(CCO)C(=O)Cl + hydrogen, [H][H] ⇌ CCC=C(CCO)C(=O)Cl", "type": "hydrogenation of the C=C bond", "reaction_enthalpy_kcal_per_mol": -25.1, "delta_g_kcal_per_mol": -17.3, "log10_k": 12.7}
{"reaction": "C=CC=C(CCO)C(=O)Cl + water, O ⇌ C=CC=C(CCO)C(=O)O + hydrogen chloride, Cl", "type": "hydrolysis of the acyl chloride", "reaction_enthalpy_kcal_per_mol": -9.3, "delta_g_kcal_per_mol": -8.2, "log10_k": 6.0}
{"reaction": "C=CC=C(CCO)C(=O)Cl + chlorine, ClCl ⇌ C=CC=C(C(=O)Cl)C(Cl)CO + hydrogen chloride, Cl", "type": "chlorination of a saturated carbon", "reaction_enthalpy_kcal_per_mol": -26.4, "delta_g_kcal_per_mol": -25.7, "log10_k": 18.9}
{"reaction": "CS(=O)(=O)c1cscc1[N+](=O)[O-] + chlorine, ClCl ⇌ CS(=O)(=O)c1c([N+](=O)[O-])csc1Cl + hydrogen chloride, Cl", "type": "chlorination of the aromatic ring", "reaction_enthalpy_kcal_per_mol": -19.9, "delta_g_kcal_per_mol": -19.5, "log10_k": 14.3}
{"reaction": "CS(=O)(=O)c1cscc1[N+](=O)[O-] + nitric acid, O[N+](=O)[O-] ⇌ CS(=O)(=O)c1csc([N+](=O)[O-])c1[N+](=O)[O-] + water, O", "type": "nitration of the aromatic ring with nitric acid", "reaction_enthalpy_kcal_per_mol": -16.5, "delta_g_kcal_per_mol": -15.4, "log10_k": 11.3}
{"reaction": "CS(=O)(=O)c1cscc1[N+](=O)[O-] + 3 hydrogen, [H][H] ⇌ CS(=O)(=O)c1cscc1N + 2 water, O", "type": "reduction of the nitro group with hydrogen", "reaction_enthalpy_kcal_per_mol": -117.9, "delta_g_kcal_per_mol": -114.6, "log10_k": 84.0}
{"reaction": "CS(=O)(=O)c1cscc1[N+](=O)[O-] + chlorine, ClCl ⇌ CS(=O)(=O)c1csc(Cl)c1[N+](=O)[O-] + hydrogen chloride, Cl", "type": "chlorination of the aromatic ring", "reaction_enthalpy_kcal_per_mol": -21.5, "delta_g_kcal_per_mol": -21.2, "log10_k": 15.6}
{"reaction": "CS(=O)(=O)c1cscc1[N+](=O)[O-] + nitric acid, O[N+](=O)[O-] ⇌ CS(=O)(=O)c1c([N+](=O)[O-])csc1[N+](=O)[O-] + water, O", "type": "nitration of the aromatic ring with nitric acid", "reaction_enthalpy_kcal_per_mol": -14.6, "delta_g_kcal_per_mol": -13.2, "log10_k": 9.7}
{"reaction": "CS(=O)(=O)c1cscc1[N+](=O)[O-] + chlorine, ClCl ⇌ O=[N+]([O-])c1cscc1S(=O)(=O)CCl + hydrogen chloride, Cl", "type": "chlorination of a saturated carbon", "reaction_enthalpy_kcal_per_mol": -23.2, "delta_g_kcal_per_mol": -22.5, "log10_k": 16.5}
{"reaction": "CC(C)C1CCCC(C#N)N1 + chlorine, ClCl ⇌ CC(C)C1CCC(Cl)C(C#N)N1 + hydrogen chloride, Cl", "type": "chlorination of a saturated carbon", "reaction_enthalpy_kcal_per_mol": -28.7, "delta_g_kcal_per_mol": -28.1, "log10_k": 20.6}
{"reaction": "CC(C)C1CCCC(C#N)N1 + methane, C ⇌ CC1CCCC(C#N)N1 + propane, CCC", "type": "exchange of groups with methane", "reaction_enthalpy_kcal_per_mol": 2.9, "delta_g_kcal_per_mol": 1.1, "log10_k": -0.8}
{"reaction": "CC(C)C1CCCC(C#N)N1 + chlorine, ClCl ⇌ CC(C)C1NC(C#N)CCC1Cl + hydrogen chloride, Cl", "type": "chlorination of a saturated carbon", "reaction_enthalpy_kcal_per_mol": -30.9, "delta_g_kcal_per_mol": -30.2, "log10_k": 22.1}
{"reaction": "CC(C)C1CCCC(C#N)N1 + water, O ⇌ CC(C)C1CCCC(C(N)=O)N1", "type": "addition of water to the C≡N bond", "reaction_enthalpy_kcal_per_mol": -19.4, "delta_g_kcal_per_mol": -8.0, "log10_k": 5.8}
{"reaction": "O=CC(=O)Oc1ccccc1 + hydroxylamine, NO ⇌ O=C(C=NO)Oc1ccccc1 + water, O", "type": "oxime formation", "reaction_enthalpy_kcal_per_mol": -17.0, "delta_g_kcal_per_mol": -15.4, "log10_k": 11.3}
{"reaction": "O=CC(=O)Oc1ccccc1 + hydrogen peroxide, OO ⇌ O=C(O)C(=O)Oc1ccccc1 + water, O", "type": "oxidation of the C(=O)-H group with hydrogen peroxide", "reaction_enthalpy_kcal_per_mol": -86.8, "delta_g_kcal_per_mol": -85.0, "log10_k": 62.3}
{"reaction": "O=CC(=O)Oc1ccccc1 + methane, C ⇌ formaldehyde, C=O + phenyl acetate, CC(=O)Oc1ccccc1", "type": "exchange of groups with methane", "reaction_enthalpy_kcal_per_mol": 0.5, "delta_g_kcal_per_mol": -1.2, "log10_k": 0.9}
{"reaction": "O=CC(=O)Oc1ccccc1 + methylamine, CN ⇌ CN=CC(=O)Oc1ccccc1 + water, O", "type": "imine formation with methylamine", "reaction_enthalpy_kcal_per_mol": -8.9, "delta_g_kcal_per_mol": -7.5, "log10_k": 5.5}
{"reaction": "O=CC(=O)Oc1ccccc1 + hydrogen cyanide, C#N ⇌ N#CC(O)C(=O)Oc1ccccc1", "type": "addition of hydrogen cyanide to the carbonyl group", "reaction_enthalpy_kcal_per_mol": -17.7, "delta_g_kcal_per_mol": -6.4, "log10_k": 4.7}
{"reaction": "O=CC(=O)Oc1ccccc1 + methanol, CO ⇌ COC(O)C(=O)Oc1ccccc1", "type": "addition of methanol to the carbonyl group", "reaction_enthalpy_kcal_per_mol": -16.8, "delta_g_kcal_per_mol": -3.9, "log10_k": 2.9}
{"reaction": "O=CC(=O)Oc1ccccc1 + chlorine, ClCl ⇌ O=CC(=O)Oc1cccc(Cl)c1 + hydrogen chloride, Cl", "type": "chlorination of the aromatic ring", "reaction_enthalpy_kcal_per_mol": -28.4, "delta_g_kcal_per_mol": -27.9, "log10_k": 20.4}
{"reaction": "O=CC(=O)Oc1ccccc1 + hydrogen, [H][H] ⇌ O=C(CO)Oc1ccccc1", "type": "hydrogenation of the C=O bond", "reaction_enthalpy_kcal_per_mol": -26.2, "delta_g_kcal_per_mol": -17.5, "log10_k": 12.8}
{"reaction": "COc1ccc(C(C)CC=O)cc1 + methanol, CO ⇌ COc1ccc(C(C)CC(O)OC)cc1", "type": "addition of methanol to the carbonyl group", "reaction_enthalpy_kcal_per_mol": -12.9, "delta_g_kcal_per_mol": 0.3, "log10_k": -0.2}
{"reaction": "COc1ccc(C(C)CC=O)cc1 + hydrogen, [H][H] ⇌ COc1ccc(C(C)CCO)cc1", "type": "hydrogenation of the C=O bond", "reaction_enthalpy_kcal_per_mol": -17.3, "delta_g_kcal_per_mol": -8.4, "log10_k": 6.2}
{"reaction": "COc1ccc(C(C)CC=O)cc1 + hydrogen peroxide, OO ⇌ COc1ccc(C(C)CC(=O)O)cc1 + water, O", "type": "oxidation of the C(=O)-H group with hydrogen peroxide", "reaction_enthalpy_kcal_per_mol": -89.0, "delta_g_kcal_per_mol": -87.3, "log10_k": 64.0}
{"reaction": "COc1ccc(C(C)CC=O)cc1 + chlorine, ClCl ⇌ COc1ccc(C(C)CC=O)c(Cl)c1 + hydrogen chloride, Cl", "type": "chlorination of the aromatic ring", "reaction_enthalpy_kcal_per_mol": -29.6, "delta_g_kcal_per_mol": -28.6, "log10_k": 20.9}
{"reaction": "COc1ccc(C(C)CC=O)cc1 + hydrogen cyanide, C#N ⇌ COc1ccc(C(C)CC(O)C#N)cc1", "type": "addition of hydrogen cyanide to the carbonyl group", "reaction_enthalpy_kcal_per_mol": -15.4, "delta_g_kcal_per_mol": -3.4, "log10_k": 2.5}
{"reaction": "COc1ccc(C(C)CC=O)cc1 + chlorine, ClCl ⇌ COc1ccc(C(C)CC=O)cc1Cl + hydrogen chloride, Cl", "type": "chlorination of the aromatic ring", "reaction_enthalpy_kcal_per_mol": -28.0, "delta_g_kcal_per_mol": -27.1, "log10_k": 19.8}
{"reaction": "COc1ccc(C(C)CC=O)cc1 + water, O ⇌ COc1ccc(C(C)CC(O)O)cc1", "type": "hydration of the carbonyl group", "reaction_enthalpy_kcal_per_mol": -7.9, "delta_g_kcal_per_mol": 4.2, "log10_k": -3.1}
{"reaction": "COc1ccc(C(C)CC=O)cc1 + nitric acid, O[N+](=O)[O-] ⇌ COc1ccc(C(C)CC=O)cc1[N+](=O)[O-] + water, O", "type": "nitration of the aromatic ring with nitric acid", "reaction_enthalpy_kcal_per_mol": -25.3, "delta_g_kcal_per_mol": -23.9, "log10_k": 17.5}